Conformers, calculated (gas phase, atoms numbered as in the SMILES, hydrogens last, ±0.4 kJ/mol)

**CN(C)CC[C@@H](Br)[Si](C)(C)C**

conformer: shape | energy above the lowest (kJ/mol)
- 1: C1-N2-C4-C5 74°; N2-C4-C5-C6 57°; C4-C5-C6-Br7 67°; C5-C6-Si8-C9 61° | 0.0
- 2: C1-N2-C4-C5 -65°; N2-C4-C5-C6 -50°; C4-C5-C6-Br7 174°; C5-C6-Si8-C9 71° | 4.7
- 3: C1-N2-C4-C5 -77°; N2-C4-C5-C6 -73°; C4-C5-C6-Br7 -66°; C5-C6-Si8-C9 -81° | 5.1
- 4: C1-N2-C4-C5 170°; N2-C4-C5-C6 -176°; C4-C5-C6-Br7 66°; C5-C6-Si8-C9 -59° | 5.4

**O=C1C[C@@H](C(F)F)C(=O)N1**

conformer: shape; energy above the lowest (kJ/mol)
- 1: C3-C4-C5-F6 -65°; 0.0
- 2: C3-C4-C5-F6 -53°; 11.8
- 3: C3-C4-C5-F6 61°; 12.6

**O=C(O)c1cc2c(cc1Nc1ncnc3ccnnc13)CCC2**

conformer: shape | energy above the lowest (kJ/mol)
- 1: O1-C2-O3-H24 0°; O1-C2-C4-C5 180°; C8-C9-N10-C11 0°; C9-N10-C11-N12 1°; hydrogen bond N10-H···O1 1.82 Å | 0.0
- 2: O1-C2-O3-H24 1°; O1-C2-C4-C5 6°; C8-C9-N10-C11 -8°; C9-N10-C11-N12 2° | 8.9